**Reaction energies (computed, gas phase, 298.15 K, ±3 kJ/mol)**

reaction                                                           reaction enthalpy (kJ/mol)  ΔG (kJ/mol)  log10 K
NCc1n[nH]c(F)c1[N+](=O)[O-] + O ⇌ NCc1cc(F)[nH]n1 + O[N+](=O)[O-]  104.3                       97.8         -17.1